## Computed isomers (isolated molecules, 298.15 K, ±0.3 kcal/mol)

### C7H11NSi

isomer: relative enthalpy (kcal/mol)
- C#C[C@@H](C=C)N/C=C/[SiH3]: 0.0
- C#C[C@@H](C=C)N/C=C\[SiH3]: 1.5

### C5H10FN

- CC(C)[N@@]1C[C@@H]1F: 15.6
- C=C[C@@H](F)CCN: 5.4
- CC/C(CF)=N\C: 5.3
- CC/C=N/CCF: 2.8
- CCC/C=N/CF: 0.0